**Vibrations of CC(=O)O[C@H]1CCCC[C@H]1C=O, C9H14O3 (computed, isolated molecules, harmonic)**

Harmonic vibrations (cm^-1): 42, 64, 68, 93, 121, 160, 228, 244, 267, 286, 351, 383, 428, 480, 526, 605, 627, 650, 696, 780, 824, 864, 881, 912, 936, 955, 988, 992, 1045, 1055, 1066, 1073, 1099, 1106, 1150, 1184, 1231, 1267, 1272, 1283, 1319, 1334, 1354, 1376, 1380, 1394, 1395, 1408, 1416, 1434, 1480, 1482, 1488, 1491, 1496, 1507, 1774, 1795, 2959, 3002, 3017, 3035, 3044, 3057, 3066, 3082, 3088, 3094, 3095, 3104, 3141, 3183
Zero-point energy: 139.5 kcal/mol
Entropy at 298.15 K (vibrations below 60 cm^-1 counted as 60): 456.2 J/(mol K)
Rotational constants (GHz): 1.293, 0.799, 0.615